Isomers (calculated, isolated molecules, 298.15 K, from a machine-learned potential, ±0.9 kJ/mol)

**C9H12O4**

isomer,enthalpy above the lowest of these (kJ/mol)
COC(=O)[C@H]1C[C@H](C2CC2)C(=O)O1,0.0
COC(=O)[C@H]1C[C@@H](C2CC2)C(=O)O1,2.7

**C13H22OS2**

isomer,enthalpy above the lowest of these (kJ/mol)
C1CC[C@H]2[C@@H](C1)CCCO[C@H]1SCSC[C@H]21,13.8
C1CC[C@H]2[C@H](C1)CCCO[C@@H]1SCSC[C@@H]21,6.1
C1CC[C@H]2[C@H](C1)CCCO[C@@H]1SCSC[C@H]21,0.0
C1CC[C@H]2[C@H](C1)CCCO[C@H]1SCSC[C@@H]21,21.4

**C7H10N4S**

isomer,enthalpy above the lowest of these (kJ/mol)
C(=N/c1nc[nH]n1)/[C@H]1CCSC1,12.8
C(=N\c1nc[nH]n1)/[C@H]1CCSC1,0.0

**C10H12**

isomer,enthalpy above the lowest of these (kJ/mol)
C#CC/C=C/C=C/C1CC1,0.0
C#CC/C=C/C=C\C1CC1,6.2
C#CC/C=C\C=C\C1CC1,2.0
C#CC/C=C\C=C/C1CC1,7.3